## Electron affinities of radicals, calculated (isolated molecules, 298.15 K, from a machine-learned potential, ±2 kJ/mol)

radical: anion, electron affinity (kJ/mol)
CC1CCC(C[NH])CC1: CC1CCC(C[NH-])CC1, 74